Geometry (calculated, gas phase, Å, at the energy minimum)

28
C11H15FO
C 0.179 -1.042 -0.400
H -1.956 -0.344 -2.015
H 1.069 -0.516 -2.268
H 0.618 -0.502 4.373
H -0.941 1.425 -0.643
C 0.283 -1.422 3.898
C 0.235 -1.274 2.403
H 0.973 -2.215 4.188
C -0.663 -2.019 1.639
H -1.650 2.119 -2.112
H -0.992 0.138 -3.415
C -0.696 -1.905 0.255
H -1.347 -2.696 2.135
F -0.145 -2.098 -2.492
H -1.393 -2.496 -0.322
C -0.999 0.079 -2.327
C 1.083 -0.299 0.354
H 1.812 0.176 2.313
H 1.606 3.588 -1.862
O 0.409 1.978 -2.098
C 0.625 3.253 -1.540
C -0.856 1.463 -1.736
C 0.109 -0.864 -1.888
C 1.106 -0.411 1.740
H 0.596 3.213 -0.446
H -0.698 -1.675 4.297
H 1.764 0.377 -0.149
H -0.130 3.967 -1.883

Structure: COCC[C@H](F)c1ccc(C)cc1